## Computed proton affinities (gas phase, 298.15 K, machine-learned potential, ±2 kJ/mol)

### N#CC1CCCC(C(=O)O)C1

ion formed: atom | proton affinity (kJ/mol)
[NH+]#CC1CCCC(C(=O)O)C1: N | 819
N#CC1CCCC(C(O)=[OH+])C1: O | 817
N#CC1CCCC(C(=O)[OH2+])C1: O | 751

### C=CC1CCN(C(=O)OC)CC1

C=CC1CCN(C(=[OH+])OC)CC1: O | 890
C=CC1CCN(C(=O)[OH+]C)CC1: O | 775

### CC(=O)C1CC(F)C(=O)O1

CC(=O)C1CC(F)C(=[OH+])O1: O | 810
CC(=[OH+])C1CC(F)C(=O)O1: O | 802
CC(=O)C1CC(F)C(=O)[OH+]1: O | 759

### COC(O)(Cc1ccc(C)cc1)C(C)C

C[OH+]C(O)(Cc1ccc(C)cc1)C(C)C: O | 865